**Electron affinities of radicals (computed, gas phase, 298.15 K, ±1.8 kJ/mol)**

| radical | anion | electron affinity (kJ/mol) |
| --- | --- | --- |
| [O]NC(=O)CF | O=C(CF)N[O-] | 187.0 |
| O=C([CH]F)NO | O=C([CH-]F)NO | 188.8 |
| [O]NC(=O)C[N+](=O)[O-] | O=C(C[N+](=O)[O-])N[O-] | 229.4 |
| O=C(CF)[N]O | O=C(CF)[N-]O | 264.6 |
| O=C(C[N+](=O)[O-])[N]O | O=C(C[N+](=O)[O-])[N-]O | 305.8 |